Bond strengths of NCCC(Br)C(=O)O (calculated, isolated molecules, 298.15 K, ±0.02 eV)

bond: radicals formed, bond dissociation enthalpy (eV)
C-Br: NCC[CH]C(=O)O + bromine atom ([Br]), 2.701
C-C: [CH2]N + [CH2]C(Br)C(=O)O, 3.542
C-C: [CH2]CN + O=C(O)[CH]Br, 3.706
C-N: amino radical ([NH2]) + [CH2]CC(Br)C(=O)O, 3.761
C-C: NCC[CH]Br + O=[C]O, 3.843
C-H: N[CH]CC(Br)C(=O)O + hydrogen atom ([H]), 3.952
C-H: NCC[C](Br)C(=O)O + hydrogen atom ([H]), 3.990
C-H: NC[CH]C(Br)C(=O)O + hydrogen atom ([H]), 4.249
N-H: [NH]CCC(Br)C(=O)O + hydrogen atom ([H]), 4.383
C-O: NCCC(Br)[C]=O + hydroxyl radical ([OH]), 4.673
O-H: NCCC(Br)C([O])=O + hydrogen atom ([H]), 4.798